Geometry (computed, isolated molecules, Å, at the energy minimum):

33
C12H16ClNO2Si
C 0.662 -1.447 4.097
H -0.167 1.691 3.131
C 1.278 -0.459 -2.452
H 0.667 -2.464 3.728
H -1.956 -1.160 -2.152
H -1.405 -0.659 -5.436
Si -0.225 0.112 -3.397
C 1.110 0.124 5.843
C -0.491 -0.942 -4.913
C 1.121 -1.183 5.382
H 1.482 -1.977 6.019
H -0.919 2.236 -4.455
Cl 1.678 0.468 7.439
C 0.198 -0.417 3.280
C -0.074 1.911 -3.847
C -0.269 -0.739 1.932
H 0.340 -0.832 -5.611
H 1.442 0.158 -1.568
C 0.194 0.895 3.765
H 2.172 -0.398 -3.074
O -1.649 1.723 -0.718
H 1.168 -1.492 -2.120
H -0.053 2.529 -2.949
O -1.065 -0.381 -0.071
H 0.651 2.177 5.427
C 0.649 1.168 5.044
H -2.599 0.383 -2.768
H 0.839 2.099 -4.414
C -1.750 -0.099 -2.284
C -1.523 0.561 -0.970
H -0.567 -1.999 -4.651
H -0.249 -1.776 1.603
N -0.688 0.188 1.159

Structure: C[Si](C)(C)CC(=O)O/N=C/c1ccc(Cl)cc1

33
C12H16ClNO2Si
C 2.247 1.206 0.220
O 0.700 -0.616 0.839
Si 1.221 2.672 -0.421
Cl -4.141 -5.292 1.796
H 1.937 4.243 1.353
H 3.184 3.769 -1.465
C -2.695 -4.400 -0.297
N 0.785 -0.928 -0.525
C 0.981 3.860 0.993
C -1.276 -2.566 1.266
C 2.195 3.457 -1.804
H -1.531 -3.671 -1.929
C -2.241 -3.378 1.846
H 2.328 2.762 -2.634
H 0.370 4.711 0.689
H 0.055 -2.102 -1.908
C -2.943 -4.286 1.064
C 1.494 0.442 1.245
H 0.488 3.366 1.830
H 1.681 4.340 -2.186
H -3.247 -5.113 -0.891
C -0.023 -1.869 -0.852
H -0.315 1.380 -1.877
H -2.447 -3.311 2.904
H 2.540 0.583 -0.620
H 3.125 1.620 0.714
O 1.454 0.694 2.417
H -1.040 2.913 -1.376
C -1.730 -3.586 -0.869
C -0.431 2.071 -1.042
C -1.007 -2.658 -0.107
H -0.983 1.554 -0.255
H -0.735 -1.868 1.881

Structure: C[Si](C)(C)CC(=O)O/N=C\c1ccc(Cl)cc1

39
C12H23N3O
H 1.284 0.040 2.260
H 1.030 -1.484 0.309
N 0.062 -1.375 0.026
H 1.109 -1.288 -2.103
H -2.150 -0.879 3.390
H 0.808 1.612 -1.320
H -1.745 1.274 -1.048
H -0.566 -2.533 2.964
H -0.575 -0.223 3.809
H -1.082 -1.306 -2.510
C 1.047 1.015 1.832
H 3.130 1.416 1.443
H -2.326 0.360 1.414
H 2.004 2.474 0.576
C -1.480 -0.290 -2.448
N 2.235 0.509 -0.199
C -0.775 -2.047 0.996
N -0.467 -1.715 2.381
H -1.670 1.439 2.606
C -0.270 0.933 1.064
C 1.318 -0.240 -2.307
C -1.475 0.216 -1.017
H 3.047 0.704 -0.770
C 2.176 1.441 0.917
H -0.604 -3.117 0.884
O -0.779 0.594 -3.306
H -0.483 1.942 0.688
H 2.384 -0.177 -2.540
C -1.429 0.564 1.998
H 0.941 1.727 2.654
H 1.033 1.142 -3.939
H 0.623 -0.534 -4.317
H -1.824 -1.863 0.740
C 1.041 0.571 -1.041
H -2.508 -0.310 -2.811
C -0.173 0.050 -0.219
H -2.281 -0.296 -0.490
C 0.569 0.239 -3.542
C -1.178 -0.586 2.974

Structure: C1C[C@H]2CCN[C@H]3CCOCC[C@]23NCN1

39
C12H23N3O
H 1.931 -1.594 -2.502
C 0.644 -3.294 -0.135
H 1.135 -4.146 0.335
C 0.884 -0.233 -1.232
H 0.314 0.240 -2.035
C 0.887 3.172 0.572
C -0.738 1.211 0.052
C -0.808 -1.227 0.495
H -0.818 3.212 -0.685
H 1.964 -0.501 0.933
H 0.289 3.517 1.431
H 2.268 0.982 2.582
H 0.517 2.288 -1.339
C 1.479 1.222 1.869
H 1.817 0.326 -1.147
H -1.307 -0.864 1.411
C -0.037 2.492 -0.422
H -0.932 -3.202 1.289
N 1.128 -0.014 1.226
H 0.265 -2.073 -2.151
H -3.471 -0.461 -1.347
H -2.305 -2.280 -0.388
C 0.150 -0.063 0.122
O 1.672 -2.518 -0.721
N 1.966 2.293 0.997
C -0.146 -2.536 0.914
H 0.507 -2.311 1.755
H -2.610 1.832 -0.797
N -1.792 -1.424 -0.563
C -1.940 0.974 -0.877
H -0.014 -3.678 -0.922
H 2.662 2.833 1.492
H -1.594 0.942 -1.913
C 1.171 -1.644 -1.721
H -3.230 -0.185 0.386
H 1.322 4.055 0.104
C -2.714 -0.296 -0.581
H 0.616 1.574 2.447
H -1.134 1.380 1.061

Structure: C1C[C@H]2CCN[C@H]3CCOCC[C@@]23NCN1

39
C12H23N3O
C 1.976 1.623 -0.118
C 1.102 0.575 0.574
C -0.898 -0.972 0.557
H 1.299 -0.724 -1.435
H 2.037 1.391 -1.180
H -1.580 -1.371 2.564
H -1.850 0.902 -1.270
H -0.294 -4.201 -0.601
H -1.341 3.235 -1.346
H -1.887 -1.080 0.096
C 0.146 -0.073 2.686
N 0.371 -0.331 -1.544
H -0.061 0.287 3.694
H 1.993 3.701 -0.673
C -0.143 0.131 -0.246
H 0.848 -0.907 2.781
H -0.201 -1.167 -3.355
H -0.287 -3.278 -2.731
N -0.044 -2.669 -1.961
H 2.986 1.549 0.290
H -1.734 -3.193 -0.775
H 1.716 -0.330 0.662
C -0.405 -1.297 -2.292
O 0.115 3.241 0.057
C -1.139 1.267 -0.523
C -1.136 -0.539 2.011
C -0.542 2.572 -1.011
H 0.136 2.407 -1.851
N 0.815 0.985 1.941
H -1.471 -1.085 -2.136
C 1.521 3.065 0.084
H 0.860 -2.277 0.519
C -0.634 -3.173 -0.729
H -1.719 1.496 0.372
C -0.229 -2.353 0.489
H -1.860 0.279 2.046
H 0.230 1.813 1.917
H 1.830 3.421 1.064
H -0.526 -2.921 1.374

Structure: C1C[C@H]2CCN[C@@H]3CCOCC[C@]23NCN1

22
C7H10N2O3
C -1.846 -0.350 1.136
N 1.061 0.211 -0.346
H 1.418 -0.194 -2.413
H 2.842 0.175 -1.416
C -0.010 1.165 2.052
H 0.667 -1.337 1.030
H -0.330 1.572 -1.040
H 1.732 1.470 -1.873
C -1.225 -0.390 -1.109
O 0.213 2.285 2.432
H 2.259 -1.363 0.284
C -0.321 0.661 -0.448
C 1.205 -1.169 0.098
O -1.204 -0.755 -2.256
N -2.019 -0.933 -0.110
H -2.611 -1.735 -0.258
C -0.982 0.881 0.926
H -1.658 1.736 0.868
H 0.486 0.297 2.512
C 1.795 0.421 -1.589
O -2.319 -0.751 2.167
H 0.847 -1.896 -0.644

Structure: CN(C)[C@H]1C(=O)NC(=O)[C@H]1C=O